# Calculated conformers (gas phase, atoms numbered as in the SMILES, hydrogens last, machine-learned potential, ±0.004 eV)

## CC(=O)[C@H](CN)NC(=O)c1ccccc1

conformer: shape | energy above the lowest (eV)
1: C1-C2-C4-C5 169°; C2-C4-C5-N6 -68°; C4-C5-N6-H22 -164°; C2-C4-N7-C8 -98°; C4-N7-C8-O9 6° | 0.000
2: C1-C2-C4-C5 -52°; C2-C4-C5-N6 -54°; C4-C5-N6-H22 -64°; C2-C4-N7-C8 -157°; C4-N7-C8-O9 -7° | 0.003
3: C1-C2-C4-C5 -59°; C2-C4-C5-N6 -60°; C4-C5-N6-H22 61°; C2-C4-N7-C8 -157°; C4-N7-C8-O9 -7° | 0.055
4: C1-C2-C4-C5 -70°; C2-C4-C5-N6 85°; C4-C5-N6-H22 72°; C2-C4-N7-C8 -163°; C4-N7-C8-O9 -4° | 0.067
5: C1-C2-C4-C5 -88°; C2-C4-C5-N6 63°; C4-C5-N6-H22 145°; C2-C4-N7-C8 -163°; C4-N7-C8-O9 0° | 0.127

## CC(=O)[C@H](CO)NC(=O)c1ccccc1

1: C1-C2-C4-C5 -59°; C2-C4-C5-O6 150°; C4-C5-O6-H22 50°; C2-C4-N7-C8 -172°; C4-N7-C8-O9 -7°; hydrogen bond O6-H···O9 1.84 Å | 0.000
2: C1-C2-C4-C5 -128°; C2-C4-C5-O6 -70°; C4-C5-O6-H22 55°; C2-C4-N7-C8 -73°; C4-N7-C8-O9 -3°; hydrogen bond O6-H···O3 2.04 Å | 0.059

## CC(=O)[C@H](F)NC(=O)c1ccccc1

1: C1-C2-C4-F5 -51°; C2-C4-N6-C7 -148°; C4-N6-C7-O8 -4°; N6-C7-C9-C10 -161° | 0.000
2: C1-C2-C4-F5 -61°; C2-C4-N6-C7 -153°; C4-N6-C7-O8 -5°; N6-C7-C9-C10 -20° | 0.005
3: C1-C2-C4-F5 -60°; C2-C4-N6-C7 -141°; C4-N6-C7-O8 160°; N6-C7-C9-C10 -40° | 0.138

## CC(=O)[C@H](N)NC(=O)c1ccccc1

1: C1-C2-C4-N5 -49°; C2-C4-N5-H19 172°; C2-C4-N6-C7 -166°; C4-N6-C7-O8 -5°; N6-C7-C9-C10 -165° | 0.000
2: C1-C2-C4-N5 166°; C2-C4-N5-H19 18°; C2-C4-N6-C7 -100°; C4-N6-C7-O8 11°; N6-C7-C9-C10 161°; hydrogen bond N5-H···O3 2.12 Å | 0.085
3: C1-C2-C4-N5 -95°; C2-C4-N5-H19 -61°; C2-C4-N6-C7 -80°; C4-N6-C7-O8 -10°; N6-C7-C9-C10 -162° | 0.164
4: C1-C2-C4-N5 -115°; C2-C4-N5-H19 -37°; C2-C4-N6-C7 -58°; C4-N6-C7-O8 3°; N6-C7-C9-C10 158° | 0.181

## CC(=O)C(NC(=O)c1ccccc1)C(C)=O

1: C1-C2-C4-N5 166°; C2-C4-N5-C6 -167°; C4-N5-C6-O7 -5°; N5-C6-C8-C9 -166°; C2-C4-C14-C15 -104° | 0.000
2: C1-C2-C4-N5 132°; C2-C4-N5-C6 -59°; C4-N5-C6-O7 -4°; N5-C6-C8-C9 -22°; C2-C4-C14-C15 58° | 0.083
3: C1-C2-C4-N5 8°; C2-C4-N5-C6 -81°; C4-N5-C6-O7 11°; N5-C6-C8-C9 -21°; C2-C4-C14-C15 -6° | 0.211

## CC(=O)[C@H](NC(=O)c1ccccc1)C(N)=O

1: C1-C2-C4-N5 6°; C2-C4-N5-C6 78°; C4-N5-C6-O7 -9°; N5-C6-C8-C9 -164°; C2-C4-C14-N15 -54°; hydrogen bond N5-H···O16 2.07 Å; hydrogen bond N15-H···O3 2.09 Å | 0.000
2: C1-C2-C4-N5 -174°; C2-C4-N5-C6 153°; C4-N5-C6-O7 8°; N5-C6-C8-C9 -19°; C2-C4-C14-N15 -169°; hydrogen bond N15-H···O7 1.97 Å | 0.013
3: C1-C2-C4-N5 -178°; C2-C4-N5-C6 153°; C4-N5-C6-O7 9°; N5-C6-C8-C9 -17°; C2-C4-C14-N15 -168°; hydrogen bond N15-H···O7 1.97 Å | 0.014
4: C1-C2-C4-N5 -27°; C2-C4-N5-C6 -68°; C4-N5-C6-O7 17°; N5-C6-C8-C9 160°; C2-C4-C14-N15 -34°; hydrogen bond N15-H···O3 1.92 Å | 0.179